**Geometry, computed (isolated molecules, Å, at the energy minimum)**

**CS(=O)(=O)[C@]12[C@H](C[C@H](F)C[C@@]1(Cl)C(F)F)[C@@H](NO)[C@H]2C(F)F, C11H15ClF5NO3S**

37
CS(=O)(=O)[C@]12[C@H](C[C@H](F)C[C@@]1(Cl)C(F)F)[C@@H](NO)[C@H]2C(F)F C11H15ClF5NO3S
H -0.92 2.20 1.92
H -0.19 -2.83 -0.80
C -0.94 -2.07 -1.01
C 2.22 0.93 -1.16
C 0.58 -0.48 -2.30
H -0.48 1.51 -0.99
O -0.16 0.18 2.73
F 0.73 2.76 0.96
C 2.39 0.35 2.35
C -0.62 1.11 0.02
O 1.07 -1.85 2.07
H -1.14 -1.59 1.05
C 1.32 -0.30 -0.96
Cl 2.38 -1.72 -0.71
H 1.30 -0.83 -3.03
F 2.93 0.78 -2.31
O -3.68 -0.66 1.15
F 3.11 1.08 -0.17
F -0.35 -2.44 -3.26
C -0.57 2.33 0.91
H 0.26 0.51 -2.64
H 2.46 0.17 3.42
H -2.20 0.25 2.02
H -1.49 -0.90 -2.73
C -0.96 -1.06 0.12
H 1.63 1.84 -1.24
F -1.28 3.31 0.32
H 2.32 1.41 2.14
S 0.87 -0.44 1.94
C -1.87 0.20 0.04
H -4.53 -0.20 1.18
H -1.91 -2.56 -1.06
H 3.20 -0.13 1.82
H -2.47 0.27 -0.86
C -0.62 -1.43 -2.34
C 0.32 -0.13 0.21
N -2.73 0.43 1.17

Rotational constants (GHz): 0.292, 0.250, 0.209

**CS(=O)(=O)[C@]12C[C@H](Br)N[C@]1(S(=O)(=O)c1nnco1)OCN2, C8H11BrN4O6S2**

32
CS(=O)(=O)[C@]12C[C@H](Br)N[C@]1(S(=O)(=O)c1nnco1)OCN2 C8H11BrN4O6S2
H 3.18 -0.73 0.08
H -1.75 -2.33 -0.45
H 0.73 0.07 4.02
O 0.58 0.48 -2.81
S -0.48 -0.11 -2.05
Br 3.14 2.04 0.87
C -1.08 -1.99 0.32
H 1.09 1.22 2.69
H 2.12 1.54 -1.29
H 0.07 2.00 -0.26
C -3.70 1.95 -2.00
O 0.66 -2.25 2.60
N -1.66 2.34 -1.50
H 0.68 -3.05 0.46
C 2.26 -0.47 -0.42
O -3.05 0.80 -2.26
C -0.03 -0.07 -0.17
H 2.31 -0.76 -1.47
C 0.58 0.30 2.97
H -0.47 0.33 2.72
N -2.94 2.89 -1.55
H -1.32 -2.39 1.30
C 1.02 -1.06 0.23
O -1.19 -0.53 0.43
O 2.76 -0.97 2.32
N 0.56 1.18 0.10
H -4.76 1.99 -2.19
N 0.33 -2.27 -0.07
C -1.78 1.13 -1.92
O -1.14 -1.29 -2.48
C 1.95 1.06 -0.34
S 1.34 -1.06 2.14

Rotational constants (GHz): 0.351, 0.188, 0.154

**CS(=O)(=O)[C@]12C[C@H](Br)N[C@@]1(S(=O)(=O)c1nnco1)OCN2, C8H11BrN4O6S2**

32
CS(=O)(=O)[C@]12C[C@H](Br)N[C@@]1(S(=O)(=O)c1nnco1)OCN2 C8H11BrN4O6S2
C -1.32 -2.09 1.43
H 1.71 2.16 2.25
N 2.14 -0.03 0.46
H -2.06 -1.96 -4.34
H 3.11 0.96 -1.12
Br -0.09 2.67 3.84
H -0.40 0.04 2.72
N -0.43 -0.61 -4.18
H 1.89 -0.24 -1.66
C -1.12 0.22 -2.33
O -1.66 2.47 -1.19
S 0.15 -1.78 0.52
C 0.75 -0.08 0.88
H -1.08 -2.13 2.49
H 2.58 -0.94 0.57
O -2.38 0.36 -0.09
C -1.53 -1.18 -3.82
O -2.04 -0.71 -2.67
C 0.19 1.15 0.08
C 0.68 1.81 2.28
H -2.07 -1.35 1.19
O -0.14 -1.85 -0.89
O 1.17 1.52 -0.84
H -0.04 3.07 0.76
C 0.58 0.30 2.35
H -1.63 -3.08 1.09
C 2.15 0.49 -0.89
N -0.16 0.34 -3.18
S -1.41 1.12 -0.83
H 1.35 -0.16 2.96
O 1.19 -2.61 1.06
N -0.08 2.12 1.09

Rotational constants (GHz): 0.402, 0.166, 0.147